## Reaction energies (calculated, gas phase, 298.15 K, from a machine-learned potential, ±0.6 kcal/mol)

reaction: heat of reaction (kcal/mol); ΔG (kcal/mol); log10 K
N#Cc1nc(CO)c[nH]1 + chlorine, ClCl → N#Cc1nc(CO)c(Cl)[nH]1 + hydrogen chloride, Cl: -25.0; -24.6; 18.0